Conformers of O=C(Cc1nnsc1NO)c1c[nH]nn1, calculated (gas phase, atoms numbered as in the SMILES, hydrogens last, ±0.004 eV)

conformer: shape | ΔE (eV)
1: O1-C2-C3-C4 -111°; C2-C3-C4-N5 78°; S7-C8-N9-O10 -11°; C8-N9-O10-H19 122°; O1-C2-C11-C12 5°; hydrogen bond N9-H···N15 2.04 Å | 0.000
2: O1-C2-C3-C4 -23°; C2-C3-C4-N5 -122°; S7-C8-N9-O10 9°; C8-N9-O10-H19 -120°; O1-C2-C11-C12 0°; hydrogen bond N9-H···O1 2.07 Å | 0.053
3: O1-C2-C3-C4 -30°; C2-C3-C4-N5 -120°; S7-C8-N9-O10 11°; C8-N9-O10-H19 -121°; O1-C2-C11-C12 1°; hydrogen bond N9-H···O1 2.07 Å | 0.055
4: O1-C2-C3-C4 97°; C2-C3-C4-N5 -84°; S7-C8-N9-O10 -151°; C8-N9-O10-H19 -101°; O1-C2-C11-C12 -6°; hydrogen bond O10-H···N15 1.88 Å | 0.083